**Computed conformers of c1ccc(OC[C@H]2NCC[C@H]3CCCCNC[C@H]32)nc1 (isolated molecules, atoms numbered as in the SMILES, hydrogens last, ±0.4 kJ/mol)**

{"conformer": "1", "shape": "C3-C4-O5-C6 -178°; C4-O5-C6-C7 84°; O5-C6-C7-N8 72°; C6 on C7 axial; C12 on C11 axial; C17 on C18 equatorial", "relative_energy_kj_per_mol": 0.0}
{"conformer": "2", "shape": "C3-C4-O5-C6 -178°; C4-O5-C6-C7 -108°; O5-C6-C7-N8 69°; C6 on C7 axial; C12 on C11 axial; C17 on C18 equatorial", "relative_energy_kj_per_mol": 6.5}
{"conformer": "3", "shape": "C3-C4-O5-C6 168°; C4-O5-C6-C7 -99°; O5-C6-C7-N8 64°; C6 on C7 axial; C12 on C11 axial; C17 on C18 equatorial", "relative_energy_kj_per_mol": 12.0}
{"conformer": "4", "shape": "C3-C4-O5-C6 178°; C4-O5-C6-C7 177°; O5-C6-C7-N8 -177°; C6 on C7 equatorial; C12 on C11 equatorial; C17 on C18 axial", "relative_energy_kj_per_mol": 13.3}